Electron affinities of radicals, calculated (gas phase, 298.15 K, ±2 kJ/mol)

radical: anion, electron affinity (kJ/mol)
[NH]CNCC(F)(F)F: [NH-]CNCC(F)(F)F, 133.9
NC[N]CC(F)(F)F: NC[N-]CC(F)(F)F, 145.8
N#C[CH]N(C=O)COc1ccccc1: N#C[CH-]N(C=O)COc1ccccc1, 206.6
CC(C)(C)CC(Cl)C[O]: CC(C)(C)CC(Cl)C[O-], 234.3